Bond dissociation enthalpy by substituent (calculated, gas phase, 298.15 K, ±2 kJ/mol)

| substituent | molecule | product | bond dissociation enthalpy (kJ/mol) |
| --- | --- | --- | --- |
| allyl | C=CCCSCc1ccc(C#N)cc1 | C=CCC[S] + [CH2]c1ccc(C#N)cc1 | 259 |
| ethyl | CCCSCc1ccc(C#N)cc1 | CCC[S] + [CH2]c1ccc(C#N)cc1 | 258 |
| propynyl | CC#CCSCc1ccc(C#N)cc1 | CC#CC[S] + [CH2]c1ccc(C#N)cc1 | 268 |
| benzyl | N#Cc1ccc(CSCCc2ccccc2)cc1 | [CH2]c1ccc(C#N)cc1 + [S]CCc1ccccc1 | 265 |
| formyl | N#Cc1ccc(CSCC=O)cc1 | [CH2]c1ccc(C#N)cc1 + O=CC[S] | 267 |
| H | CSCc1ccc(C#N)cc1 | C[S] + [CH2]c1ccc(C#N)cc1 | 254 |

| substituent | molecule | product | bond dissociation enthalpy (kJ/mol) |
| --- | --- | --- | --- |
| tert-butyl | CC(C)(C)c1ccc2cccc(S(C)(=O)=O)c2c1 | CC(C)(C)c1ccc2c[c]cc(S(C)(=O)=O)c2c1 + [H] | 474 |
| carboxy | CS(=O)(=O)c1cccc2ccc(C(=O)O)cc12 | CS(=O)(=O)c1c[c]cc2ccc(C(=O)O)cc12 + [H] | 475 |
| mercapto | CS(=O)(=O)c1cccc2ccc(S)cc12 | CS(=O)(=O)c1c[c]cc2ccc(S)cc12 + [H] | 475 |
| isopropyl | CC(C)c1ccc2cccc(S(C)(=O)=O)c2c1 | CC(C)c1ccc2c[c]cc(S(C)(=O)=O)c2c1 + [H] | 475 |
| methyl | Cc1ccc2cccc(S(C)(=O)=O)c2c1 | Cc1ccc2c[c]cc(S(C)(=O)=O)c2c1 + [H] | 475 |
| ethyl | CCc1ccc2cccc(S(C)(=O)=O)c2c1 | CCc1ccc2c[c]cc(S(C)(=O)=O)c2c1 + [H] | 475 |
| methoxycarbonyl | COC(=O)c1ccc2cccc(S(C)(=O)=O)c2c1 | COC(=O)c1ccc2c[c]cc(S(C)(=O)=O)c2c1 + [H] | 474 |
| acetyl | CC(=O)c1ccc2cccc(S(C)(=O)=O)c2c1 | CC(=O)c1ccc2c[c]cc(S(C)(=O)=O)c2c1 + [H] | 475 |
| bromo | CS(=O)(=O)c1cccc2ccc(Br)cc12 | CS(=O)(=O)c1c[c]cc2ccc(Br)cc12 + [H] | 475 |
| trifluoromethyl | CS(=O)(=O)c1cccc2ccc(C(F)(F)F)cc12 | CS(=O)(=O)c1c[c]cc2ccc(C(F)(F)F)cc12 + [H] | 475 |
| formyl | CS(=O)(=O)c1cccc2ccc(C=O)cc12 | CS(=O)(=O)c1c[c]cc2ccc(C=O)cc12 + [H] | 475 |
| hydroxymethyl | CS(=O)(=O)c1cccc2ccc(CO)cc12 | CS(=O)(=O)c1c[c]cc2ccc(CO)cc12 + [H] | 475 |
| aminomethyl | CS(=O)(=O)c1cccc2ccc(CN)cc12 | CS(=O)(=O)c1c[c]cc2ccc(CN)cc12 + [H] | 474 |
| acetamido | CC(=O)Nc1ccc2cccc(S(C)(=O)=O)c2c1 | CC(=O)Nc1ccc2c[c]cc(S(C)(=O)=O)c2c1 + [H] | 474 |
| vinyl | C=Cc1ccc2cccc(S(C)(=O)=O)c2c1 | C=Cc1ccc2c[c]cc(S(C)(=O)=O)c2c1 + [H] | 475 |
| cyano | CS(=O)(=O)c1cccc2ccc(C#N)cc12 | CS(=O)(=O)c1c[c]cc2ccc(C#N)cc12 + [H] | 475 |
| dimethylamino | CN(C)c1ccc2cccc(S(C)(=O)=O)c2c1 | CN(C)c1ccc2c[c]cc(S(C)(=O)=O)c2c1 + [H] | 475 |
| nitro | CS(=O)(=O)c1cccc2ccc([N+](=O)[O-])cc12 | CS(=O)(=O)c1c[c]cc2ccc([N+](=O)[O-])cc12 + [H] | 475 |
| methoxy | COc1ccc2cccc(S(C)(=O)=O)c2c1 | COc1ccc2c[c]cc(S(C)(=O)=O)c2c1 + [H] | 475 |
| methylsulfonyl | CS(=O)(=O)c1ccc2cccc(S(C)(=O)=O)c2c1 | CS(=O)(=O)c1ccc2c[c]cc(S(C)(=O)=O)c2c1 + [H] | 475 |
| carbamoyl | CS(=O)(=O)c1cccc2ccc(C(N)=O)cc12 | CS(=O)(=O)c1c[c]cc2ccc(C(N)=O)cc12 + [H] | 475 |
| H | 1-methylsulfonylnaphthalene, CS(=O)(=O)c1cccc2ccccc12 | CS(=O)(=O)c1c[c]cc2ccccc12 + [H] | 475 |
| amino | CS(=O)(=O)c1cccc2ccc(N)cc12 | CS(=O)(=O)c1c[c]cc2ccc(N)cc12 + [H] | 475 |
| methylthio | CSc1ccc2cccc(S(C)(=O)=O)c2c1 | CSc1ccc2c[c]cc(S(C)(=O)=O)c2c1 + [H] | 475 |
| acetoxy | CC(=O)Oc1ccc2cccc(S(C)(=O)=O)c2c1 | CC(=O)Oc1ccc2c[c]cc(S(C)(=O)=O)c2c1 + [H] | 475 |
| fluoro | CS(=O)(=O)c1cccc2ccc(F)cc12 | CS(=O)(=O)c1c[c]cc2ccc(F)cc12 + [H] | 476 |
| chloro | CS(=O)(=O)c1cccc2ccc(Cl)cc12 | CS(=O)(=O)c1c[c]cc2ccc(Cl)cc12 + [H] | 475 |
| cyclopropyl | CS(=O)(=O)c1cccc2ccc(C3CC3)cc12 | CS(=O)(=O)c1c[c]cc2ccc(C3CC3)cc12 + [H] | 475 |
| hydroxy | CS(=O)(=O)c1cccc2ccc(O)cc12 | CS(=O)(=O)c1c[c]cc2ccc(O)cc12 + [H] | 476 |
| ethynyl | C#Cc1ccc2cccc(S(C)(=O)=O)c2c1 | C#Cc1ccc2c[c]cc(S(C)(=O)=O)c2c1 + [H] | 475 |

| substituent | molecule | product | bond dissociation enthalpy (kJ/mol) |
| --- | --- | --- | --- |
| H | C1=CC(c2ccco2)CC1 | [C]1=CC(c2ccco2)CC1 + [H] | 476 |
| carboxymethyl | O=C(O)CC1=CCCC1c1ccco1 | O=C(O)CC1=[C]CCC1c1ccco1 + [H] | 476 |
| cyano | N#CC1=CCCC1c1ccco1 | N#CC1=[C]CCC1c1ccco1 + [H] | 481 |
| 4-pyridyl | C1=C(c2ccncc2)C(c2ccco2)CC1 | [C]1=C(c2ccncc2)C(c2ccco2)CC1 + [H] | 475 |
| phenyl | C1=C(c2ccccc2)C(c2ccco2)CC1 | [C]1=C(c2ccccc2)C(c2ccco2)CC1 + [H] | 474 |
| dihydroxyboryl | OB(O)C1=CCCC1c1ccco1 | OB(O)C1=[C]CCC1c1ccco1 + [H] | 472 |
| trifluoromethyl | FC(F)(F)C1=CCCC1c1ccco1 | FC(F)(F)C1=[C]CCC1c1ccco1 + [H] | 482 |
| methyl | CC1=CCCC1c1ccco1 | CC1=[C]CCC1c1ccco1 + [H] | 476 |